## Proton affinities of CS(=O)(=O)c1cc(C(F)(F)F)cc(CO)n1, calculated (isolated molecules, 298.15 K, ±0.6 kcal/mol)

{"ion_formed": "CS(=O)(=O)c1cc(C(F)(F)F)cc(CO)[nH+]1", "atom": "N", "proton_affinity_kcal_per_mol": 214.2}
{"ion_formed": "CS(=O)(=[OH+])c1cc(C(F)(F)F)cc(CO)n1", "atom": "O", "proton_affinity_kcal_per_mol": 197.0}